Reaction enthalpies from bond strengths (computed, isolated molecules, 298.15 K, bond dissociation enthalpies in kJ/mol, from a machine-learned potential, ±2 kJ/mol)

Cc1c[nH]c(C(C)(C)C)n1 + hydrogen peroxide, OO -> Cc1c[nH]c(O)n1 + tert-butanol, CC(C)(C)O
Broken: C-C in Cc1c[nH]c(C(C)(C)C)n1 443, O-O in hydrogen peroxide, OO 210
Formed: C-O in Cc1c[nH]c(O)n1 498, C-O in tert-butanol, CC(C)(C)O 402
ΔH = 653 - 900 = -247 kJ/mol